Electron affinities of radicals, computed (gas phase, 298.15 K, from a machine-learned potential, ±0.6 kcal/mol)

radical,anion,electron affinity (kcal/mol)
COc1ccc(CC(C)[CH]C=O)cc1,COc1ccc(CC(C)[CH-]C=O)cc1,45.5
COCCC([CH]C=O)c1ccc(OC)cc1,COCCC([CH-]C=O)c1ccc(OC)cc1,48.2
COc1ccc(C([CH]C=O)Cc2cccs2)cc1,COc1ccc(C([CH-]C=O)Cc2cccs2)cc1,49.2
COc1ccc(C([CH]C=O)CCC(C)=O)cc1,COc1ccc(C([CH-]C=O)CCC(C)=O)cc1,50.3
COc1ccc(C(C[CH]C(C)=O)CC=O)cc1,COc1ccc(C(CC=O)C[CH-]C(C)=O)cc1,50.6
[CH2]C(=O)CCC(CC=O)c1ccc(OC)cc1,[CH2-]C(=O)CCC(CC=O)c1ccc(OC)cc1,52.6
CS(=O)(=O)[C](CC=O)CB(O)O,CS(=O)(=O)[C-](CC=O)CB(O)O,52.8
COc1ccc(C([CH]C=O)CO)cc1,COc1ccc(C([CH-]C=O)CO)cc1,57.5
CP(C)CC([CH]C=O)B(O)O,CP(C)CC([CH-]C=O)B(O)O,57.9
[CH2]S(=O)(=O)C(CC=O)COc1ccccc1,[CH2-]S(=O)(=O)C(CC=O)COc1ccccc1,62.2
CS(=O)(=O)[C](CC=O)COc1ccccc1,CS(=O)(=O)[C-](CC=O)COc1ccccc1,63.4
CS(=O)(=O)C([CH]C=O)COc1ccccc1,CS(=O)(=O)C([CH-]C=O)COc1ccccc1,64.0
CS(=O)(=O)C([CH]C=O)CB(O)O,CS(=O)(=O)C([CH-]C=O)CB(O)O,66.5
[CH2]S(=O)(=O)C(CC=O)CB(O)O,[CH2-]S(=O)(=O)C(CC=O)CB(O)O,67.3
CP(C)CC(CC=O)B([O])O,CP(C)CC(CC=O)B([O-])O,77.7
CS(=O)(=O)C(CC=O)CB([O])O,CS(=O)(=O)C(CC=O)CB([O-])O,87.0